## Conformers of c1ccc(C[C@H]2CCSC2)c(CC[C@@H]2CCCCO2)c1, computed (isolated molecules, atoms numbered as in the SMILES, hydrogens last, ±0.004 eV)

conformer	shape	ΔE (eV)
1	C3-C4-C5-C6 -96°; C4-C5-C6-C7 69°; C4-C11-C12-C13 -133°; C11-C12-C13-C14 69°; C12-C13-C14-C15 -176°; C13 on C14 equatorial	0.000
2	C3-C4-C5-C6 106°; C4-C5-C6-C7 175°; C4-C11-C12-C13 105°; C11-C12-C13-C14 -164°; C12-C13-C14-C15 -174°; C13 on C14 equatorial	0.009
3	C3-C4-C5-C6 94°; C4-C5-C6-C7 178°; C4-C11-C12-C13 -86°; C11-C12-C13-C14 -180°; C12-C13-C14-C15 -177°; C13 on C14 equatorial	0.060
4	C3-C4-C5-C6 -85°; C4-C5-C6-C7 -59°; C4-C11-C12-C13 -158°; C11-C12-C13-C14 66°; C12-C13-C14-C15 -175°; C13 on C14 equatorial	0.117
5	C3-C4-C5-C6 72°; C4-C5-C6-C7 66°; C4-C11-C12-C13 -75°; C11-C12-C13-C14 -63°; C12-C13-C14-C15 82°; C13 on C14 equatorial	0.139